Proton affinities of C#CCC(=O)OCC=O, computed (gas phase, 298.15 K, ±0.5 kcal/mol)

| ion formed | atom | proton affinity (kcal/mol) |
| --- | --- | --- |
| C#CCC(=[OH+])OCC=O | O | 198.6 |
| C#CCC(=O)[OH+]CC=O | O | 182.3 |